# Deprotonation enthalpies, calculated (gas phase, 298.15 K, ±2 kJ/mol)

## N#CN1CCC(CO)C1

{"ion_formed": "N#CN1CCC(C[O-])C1", "atom": "O", "deprotonation_enthalpy_kj_per_mol": 1510}

## CCCC(=NO)Oc1ccccc1

{"ion_formed": "CCCC(=N[O-])Oc1ccccc1", "atom": "O", "deprotonation_enthalpy_kj_per_mol": 1490}